Computed electron affinities of radicals (gas phase, 298.15 K, from a machine-learned potential, ±0.5 kcal/mol):

{"radical": "[CH2]C(=O)OC(C)=NO", "anion": "[CH2-]C(=O)OC(C)=NO", "electron_affinity_kcal_per_mol": 52.5}
{"radical": "CC(=O)OC(C)=N[O]", "anion": "CC(=O)OC(C)=N[O-]", "electron_affinity_kcal_per_mol": 47.9}
{"radical": "[CH2]C(=O)OC(CCc1ccccc1)=NO", "anion": "[CH2-]C(=O)OC(CCc1ccccc1)=NO", "electron_affinity_kcal_per_mol": 54.8}
{"radical": "CC(=O)OC(CCc1ccccc1)=N[O]", "anion": "CC(=O)OC(CCc1ccccc1)=N[O-]", "electron_affinity_kcal_per_mol": 47.6}
{"radical": "[CH2]C(=O)OC(CS(C)(=O)=O)=NO", "anion": "[CH2-]C(=O)OC(CS(C)(=O)=O)=NO", "electron_affinity_kcal_per_mol": 60.3}
{"radical": "CC(=O)OC([CH]S(C)(=O)=O)=NO", "anion": "CC(=O)OC([CH-]S(C)(=O)=O)=NO", "electron_affinity_kcal_per_mol": 62.3}
{"radical": "[CH2]S(=O)(=O)CC(=NO)OC(C)=O", "anion": "[CH2-]S(=O)(=O)CC(=NO)OC(C)=O", "electron_affinity_kcal_per_mol": 59.3}
{"radical": "CC(=O)OC(CS(C)(=O)=O)=N[O]", "anion": "CC(=O)OC(CS(C)(=O)=O)=N[O-]", "electron_affinity_kcal_per_mol": 62.2}
{"radical": "[CH2]C(=O)OC(Cc1ccc(C(F)(F)F)cc1)=NO", "anion": "[CH2-]C(=O)OC(Cc1ccc(C(F)(F)F)cc1)=NO", "electron_affinity_kcal_per_mol": 60.0}
{"radical": "CC(=O)OC(Cc1ccc(C(F)(F)F)cc1)=N[O]", "anion": "CC(=O)OC(Cc1ccc(C(F)(F)F)cc1)=N[O-]", "electron_affinity_kcal_per_mol": 56.3}